Geometry (calculated, isolated molecules, Å, at the energy minimum)

**C1CN[C@H]2CCNCC[C@H]2C1, C9H18N2**

29
C1CN[C@H]2CCNCC[C@H]2C1
C -0.4615 -1.0835 2.4081
C 0.1236 0.5590 0.5628
C 0.8807 -0.4990 -1.6689
H -0.7249 2.0090 -3.1099
H 1.1197 0.3547 2.4553
H 0.6593 -2.6037 -0.3073
H -2.2553 2.1381 -1.4080
H -0.7064 2.7336 -0.8046
C -1.2358 1.8363 -1.1642
C 0.7507 0.8897 -2.2863
H -0.4764 1.0779 2.5697
C -1.2652 0.8240 -0.0270
H -0.4006 -1.2641 3.4824
H 0.7220 1.4634 0.4147
C 0.3228 -2.1428 1.6537
H 1.1368 0.8430 -3.3045
H 1.8056 -0.9595 -2.0243
H -1.5118 -1.1503 2.1176
H 1.3736 1.6167 -1.7436
N -0.6453 1.3078 -2.3868
H 1.9002 -0.5504 0.2298
H 1.3641 -2.1417 2.0147
N 0.2362 -1.8569 0.2287
H -1.9113 1.2290 0.7563
H -1.7184 -0.1077 -0.3692
H 0.0522 -1.0946 -2.0566
C 0.8600 -0.5867 -0.1380
H -0.0912 -3.1345 1.8341
C 0.0964 0.2933 2.0715

Rotational constants (GHz): 2.028, 0.852, 0.689

**C1CN[C@H]2CCNCN[C@H]2C1, C8H17N3**

28
C1CN[C@H]2CCNCN[C@H]2C1
H 0.5815 0.9381 -2.0420
N 1.5906 -0.7054 -0.6253
H 0.1436 -2.7792 0.1662
C -0.5940 2.3486 -0.9569
C 0.6531 1.4710 -1.0907
H -3.2588 0.3010 -0.8759
C -0.3585 -0.0574 0.7228
H 1.5329 0.8753 0.7859
H 0.5997 -0.8306 2.4693
H -1.7232 1.3010 -2.2720
C -0.0180 -1.2193 1.6548
H -0.4583 3.2294 -1.5857
H -2.5967 1.2248 0.4841
H 2.5579 -2.4968 -0.2260
H 2.3878 -0.3630 -1.1456
H 1.5326 2.1176 -1.1559
C -2.3423 0.7111 -0.4540
C 1.9994 -1.7345 0.3165
H -1.9520 -1.1905 0.1424
C 0.9052 0.4217 -0.0018
N -1.4269 -0.4007 -0.2100
H -0.7130 2.7157 0.0654
H -0.6902 0.7781 1.3575
H -0.9363 -1.5980 2.1098
N -1.8482 1.7192 -1.3580
H 1.0255 -3.1079 1.6615
H 2.6532 -1.3423 1.1133
C 0.7533 -2.3272 0.9499

Rotational constants (GHz): 2.043, 0.875, 0.697